Electron affinities of radicals (computed, isolated molecules, 298.15 K, ±0.02 eV)

radical,anion,electron affinity (eV)
COC1CCCCC1[NH],COC1CCCCC1[NH-],0.935